## Effects of one substituent (calculated, isolated molecules, 298.15 K, from a machine-learned potential, ±0.6 kcal/mol)

### Addition of hydrogen cyanide to the carbonyl group with C#N

substituent	molecule	product	reaction enthalpy (kcal/mol)
amino	NCC(=O)c1ccccc1	N#CC(O)(CN)c1ccccc1	-11.6
aminomethyl	NCCC(=O)c1ccccc1	N#CC(O)(CCN)c1ccccc1	-11.3
fluoro	O=C(CF)c1ccccc1	N#CC(O)(CF)c1ccccc1	-11.3
methoxycarbonyl	COC(=O)CC(=O)c1ccccc1	COC(=O)CC(O)(C#N)c1ccccc1	-11.1
phenoxy	O=C(COc1ccccc1)c1ccccc1	N#CC(O)(COc1ccccc1)c1ccccc1	-10.7
trifluoromethoxy	O=C(COC(F)(F)F)c1ccccc1	N#CC(O)(COC(F)(F)F)c1ccccc1	-10.7
4-aminophenyl	Nc1ccc(CC(=O)c2ccccc2)cc1	N#CC(O)(Cc1ccc(N)cc1)c1ccccc1	-10.2
2-thienyl	O=C(Cc1cccs1)c1ccccc1	N#CC(O)(Cc1cccs1)c1ccccc1	-10.1
ethyl	CCCC(=O)c1ccccc1	CCCC(O)(C#N)c1ccccc1	-8.8
methylsulfonyl	CS(=O)(=O)CC(=O)c1ccccc1	CS(=O)(=O)CC(O)(C#N)c1ccccc1	-8.2
propargyl	C#CCCC(=O)c1ccccc1	C#CCCC(O)(C#N)c1ccccc1	-7.9
tert-butyl	CC(C)(C)CC(=O)c1ccccc1	CC(C)(C)CC(O)(C#N)c1ccccc1	-6.4

### Bond dissociation enthalpy

substituent	molecule	product	bond dissociation enthalpy (kcal/mol)
amino	CN(CS)C(=O)CN	CN(CS)C(=O)[CH]N + [H]	80.6
vinyl	C=CCC(=O)N(C)CS	C=C[CH]C(=O)N(C)CS + [H]	82.4
hydroxy	CN(CS)C(=O)CO	CN(CS)C(=O)[CH]O + [H]	84.8
mercapto	CN(CS)C(=O)CS	CN(CS)C(=O)[CH]S + [H]	84.8
methoxy	COCC(=O)N(C)CS	CO[CH]C(=O)N(C)CS + [H]	89.4
methylthio	CSCC(=O)N(C)CS	CS[CH]C(=O)N(C)CS + [H]	89.7
cyano	CN(CS)C(=O)CC#N	CN(CS)C(=O)[CH]C#N + [H]	92.6
carbamoyl	CN(CS)C(=O)CC(N)=O	CN(CS)C(=O)[CH]C(N)=O + [H]	93.2
carboxy	CN(CS)C(=O)CC(=O)O	CN(CS)C(=O)[CH]C(=O)O + [H]	93.2
acetoxy	CC(=O)OCC(=O)N(C)CS	CC(=O)O[CH]C(=O)N(C)CS + [H]	93.5
acetyl	CC(=O)CC(=O)N(C)CS	CC(=O)[CH]C(=O)N(C)CS + [H]	94.2
methyl	CCC(=O)N(C)CS	C[CH]C(=O)N(C)CS + [H]	94.2
ethyl	CCCC(=O)N(C)CS	CC[CH]C(=O)N(C)CS + [H]	94.5
fluoro	CN(CS)C(=O)CF	CN(CS)C(=O)[CH]F + [H]	94.6
methoxycarbonyl	COC(=O)CC(=O)N(C)CS	COC(=O)[CH]C(=O)N(C)CS + [H]	94.8
isopropyl	CC(C)CC(=O)N(C)CS	CC(C)[CH]C(=O)N(C)CS + [H]	94.8
tert-butyl	CN(CS)C(=O)CC(C)(C)C	CN(CS)C(=O)[CH]C(C)(C)C + [H]	95.1
cyanomethyl	CN(CS)C(=O)CCC#N	CN(CS)C(=O)[CH]CC#N + [H]	96.4
hydroxymethyl	CN(CS)C(=O)CCO	CN(CS)C(=O)[CH]CO + [H]	96.7
H	CC(=O)N(C)CS	[CH2]C(=O)N(C)CS + [H]	98.9